Geometry (computed, gas phase, Å, at the energy minimum):

O=[N+]([O-])[C@H]1CC[C@H](/C=N/O)C1, C6H10N2O3

Rotational constants (GHz): 2.244, 0.646, 0.574

21
O=[N+]([O-])[C@H]1CC[C@H](/C=N/O)C1 C6H10N2O3
H 0.709 -0.766 1.554
H -0.143 3.291 2.337
O -2.851 -2.176 0.311
C -0.831 0.229 -0.914
N 0.082 2.094 0.926
H 1.975 2.098 0.145
H 0.974 0.975 -1.882
H -1.531 -0.394 1.076
C 1.340 -0.686 -0.513
N -1.781 -1.965 -0.236
C -0.977 -0.787 0.233
H 2.374 -0.549 -0.200
C 0.965 1.694 0.101
C 0.449 -1.230 0.604
H -1.506 1.071 -0.795
O -1.310 -2.640 -1.141
O 0.614 3.055 1.797
C 0.645 0.630 -0.901
H 1.326 -1.362 -1.368
H 0.523 -2.308 0.722
H -1.044 -0.273 -1.856

O=[N+]([O-])[C@H]1CC[C@H](CNc2cc[nH]c2)[C@H]2[C@H]1C[C@@H]2NO, C13H20N4O3

Rotational constants (GHz): 0.612, 0.184, 0.159

40
O=[N+]([O-])[C@H]1CC[C@H](CNc2cc[nH]c2)[C@H]2[C@H]1C[C@@H]2NO C13H20N4O3
H 1.148 0.725 0.809
H 0.601 0.063 -2.114
C 0.981 0.987 -0.240
C -0.429 -1.124 -0.635
C -0.257 -1.746 0.748
H 2.871 -0.648 -1.218
H -0.718 6.257 1.141
N -0.150 1.891 -0.295
H 1.906 1.471 -0.589
H -3.769 -0.517 -0.793
C -0.350 5.262 0.964
H 1.359 5.341 2.190
H -0.525 -1.949 -1.349
C 2.136 -2.007 0.269
N 0.786 4.810 1.564
C -0.850 4.252 0.179
C -1.865 -0.781 -0.208
H -0.516 1.977 -1.233
H 2.944 -2.725 0.135
O -0.201 -4.752 0.612
H -2.903 -1.815 -2.765
N -2.875 -0.691 -1.240
C 0.738 -0.260 -1.077
O 1.012 -4.122 -1.069
H 1.853 -1.923 -1.860
C 0.898 -2.723 0.821
H -2.288 -1.910 1.738
C 1.043 3.515 1.166
H 1.070 -3.089 1.831
O -3.050 -1.990 -1.833
H 1.901 2.979 1.527
H -2.053 -2.910 0.275
C -1.778 -1.986 0.781
H -0.024 -0.955 1.466
N 0.554 -3.970 0.054
H 2.451 -1.328 1.066
C 1.953 -1.213 -1.041
H -1.747 4.294 -0.415
C 0.033 3.143 0.306
H -1.893 0.166 0.331

O=[N+]([O-])[C@H]1CC[C@H](CNc2cc[nH]c2)[C@@H]2[C@@H]1C[C@H]2NO, C13H20N4O3

Rotational constants (GHz): 0.513, 0.206, 0.179

40
O=[N+]([O-])[C@H]1CC[C@H](CNc2cc[nH]c2)[C@@H]2[C@@H]1C[C@H]2NO C13H20N4O3
H -0.912 3.000 -2.559
C -1.918 1.157 -1.767
H 1.812 2.620 0.510
N 3.661 -1.418 1.724
C -0.742 -1.484 0.529
C 0.316 1.067 0.254
C 2.737 0.785 1.128
H 3.501 1.279 1.729
H 3.160 0.604 0.138
H 0.600 -3.326 0.748
O 4.010 -1.895 0.655
H -3.480 -2.597 0.303
C 1.504 1.696 1.003
O 4.264 -1.543 2.780
C -2.345 0.031 -2.437
H -2.414 0.605 0.086
H 1.164 1.977 2.006
H 0.164 -2.481 2.258
H -2.080 -1.452 2.022
H -0.662 2.939 -0.180
C 0.088 -0.257 0.943
C 0.365 -2.363 1.191
H -2.839 -0.853 -2.077
H 1.658 -1.252 -0.123
N -2.106 -1.491 1.006
C -1.339 2.028 -2.734
H -0.752 -1.614 -0.552
H -2.270 -0.450 -4.498
C -1.444 1.408 -3.957
C 1.308 -1.177 0.908
N -2.077 1.429 -0.398
H 0.597 0.882 -0.788
C -0.908 1.978 0.275
H -1.189 2.184 1.311
O -2.649 -2.797 0.739
H -1.131 1.733 -4.933
C 2.410 -0.588 1.739
H 2.144 -0.509 2.791
H -0.151 -0.062 2.001
N -2.059 0.208 -3.774

O=[N+]([O-])[C@H]1CC[C@H](NS(=O)(=O)c2ncno2)OCN1, C7H11N5O6S

Rotational constants (GHz): 0.736, 0.186, 0.164

30
O=[N+]([O-])[C@H]1CC[C@H](NS(=O)(=O)c2ncno2)OCN1 C7H11N5O6S
S 1.661 -0.635 -2.664
H 2.279 1.561 0.651
O -0.420 -0.134 -0.394
N -2.039 -0.896 -3.754
N -0.494 -2.345 -2.957
H 1.426 1.647 2.840
C 0.009 -1.162 -3.068
N -0.711 0.654 3.965
H 1.102 1.386 -1.946
O -0.824 -0.235 -3.538
C 1.218 1.326 0.721
H 0.661 2.208 0.393
C -1.776 -2.121 -3.402
N 1.461 0.528 -1.548
H 1.494 -0.713 0.084
H -0.366 -1.308 1.311
H -2.525 -2.891 -3.465
H -0.887 2.161 2.553
N -1.491 0.383 1.686
O -0.743 -0.544 4.172
C -1.043 -0.628 0.791
O 2.283 -1.741 -2.037
O -0.711 1.531 4.815
C -0.597 1.114 2.500
H 1.212 -0.033 2.401
C 0.952 0.179 -0.243
H -1.905 -1.187 0.442
H -2.274 0.915 1.350
O 2.164 0.000 -3.828
C 0.884 0.982 2.170

O=[N+]([O-])[C@H]1CC[C@@H](NS(=O)(=O)c2ncno2)OCN1, C7H11N5O6S

Rotational constants (GHz): 0.809, 0.184, 0.175

30
O=[N+]([O-])[C@H]1CC[C@@H](NS(=O)(=O)c2ncno2)OCN1 C7H11N5O6S
H 0.668 -1.505 0.790
C -1.698 0.022 -2.834
H -2.300 0.152 0.110
C 1.061 0.386 -0.190
O -2.735 -1.815 -1.367
C -0.296 0.553 2.420
O -0.615 1.409 1.311
H 1.482 1.321 3.136
H -2.294 2.616 -4.421
O 3.410 -2.047 2.795
H -0.556 1.715 -0.642
H 2.296 -1.345 0.180
C 1.978 -0.341 2.035
N -1.383 -0.165 -0.183
O 1.320 -2.171 3.373
H -0.834 0.995 3.253
N -1.766 0.671 -4.909
O -0.272 -1.781 -1.709
H -0.675 -0.450 2.239
N 1.084 0.489 2.742
H 1.159 0.120 -1.241
O -1.519 -0.425 -4.071
C -0.359 0.888 0.039
H 1.715 1.242 -0.016
S -1.504 -1.118 -1.476
H 2.960 0.120 1.964
N -2.023 1.271 -2.745
N 2.261 -1.632 2.823
C 1.490 -0.800 0.668
C -2.054 1.627 -4.075

O=[N+]([O-])[C@H]1CC[C@](O)(/C=N/OB(O)O)C1, C6H11BN2O6

Rotational constants (GHz): 0.954, 0.318, 0.264

26
O=[N+]([O-])[C@H]1CC[C@](O)(/C=N/OB(O)O)C1 C6H11BN2O6
C -0.114 -1.631 1.365
H 1.112 -0.596 -1.512
H 0.539 1.197 2.797
O -3.247 3.151 -2.206
H 1.576 1.020 0.188
C 1.288 -1.033 -0.537
H -1.118 -1.892 1.693
H 2.252 -0.251 1.230
C 0.150 -0.126 1.417
O 3.254 -1.541 -1.680
C 0.166 -1.990 -0.091
O -0.990 2.639 -2.544
H 0.606 -2.108 2.030
C 1.422 0.016 0.577
H -0.270 2.163 -2.125
O 2.915 -2.513 0.229
H -3.977 3.012 -1.603
H -0.709 -1.796 -0.711
N -0.946 1.230 -0.258
H -1.959 0.598 1.417
H 0.448 -3.031 -0.222
B -2.110 2.540 -1.797
C -1.030 0.615 0.851
O -2.168 1.826 -0.596
O 0.319 0.262 2.769
N 2.592 -1.762 -0.679